# Geometry, computed (isolated molecules, Å, at the energy minimum)

28
C13H13NO
H 0.28 -1.72 -0.31
C 0.07 0.26 2.13
C -2.23 0.18 2.83
H -0.54 0.34 -3.36
C 1.15 -1.44 -0.92
C 1.80 -0.19 -0.29
H -0.56 -0.30 4.10
O 0.99 -1.66 -3.31
C -0.29 0.68 0.85
N 2.83 -3.44 -0.93
C 0.64 -1.08 -2.32
H -0.45 2.11 -1.55
C 0.28 1.30 -1.58
H -1.98 1.20 -0.38
C 2.07 -2.56 -0.95
H -3.66 0.74 1.33
H 2.64 0.12 -0.91
C -2.61 0.60 1.56
C -0.88 0.01 3.11
H -1.23 -0.23 -1.84
C -1.65 0.85 0.58
H 1.35 1.83 0.18
C 0.79 0.96 -0.18
C -0.31 0.10 -2.32
H 2.20 -0.46 0.68
H 1.13 1.68 -2.16
H 1.12 0.15 2.38
H -2.98 -0.02 3.58
SMILES: N#C[C@H]1C[C@H](c2ccccc2)CCC1=O

29
C11H16O2
C 0.11 -0.22 -0.66
H 0.87 -1.58 -2.14
C -0.86 1.27 -3.22
H 0.90 2.51 -3.48
C 0.56 -0.92 0.41
H 1.38 -2.16 2.71
H -1.05 1.64 -2.21
C 0.79 -0.97 6.42
O 0.61 -0.80 4.09
H 0.15 -0.47 -4.09
C -0.04 2.31 -3.98
H 0.17 1.97 -4.99
H 1.19 -1.59 7.21
H -2.76 1.96 -4.00
H -2.81 0.32 -3.36
H 1.10 -1.85 0.24
H -0.19 0.40 1.98
O 1.72 -2.59 4.91
C 0.32 -0.65 -2.02
H -0.60 3.25 -4.06
C 0.36 -0.52 1.78
H -0.29 -0.88 6.53
C -0.09 -0.02 -3.13
H -0.43 0.70 -0.48
C -2.20 1.03 -3.91
C 1.11 -1.57 5.10
C 0.83 -1.23 2.80
H 1.21 0.03 6.48
H -2.05 0.63 -4.92
SMILES: CC(=O)O/C=C/C=C/C=C\C(C)C

29
C11H16O2
C -0.93 1.18 -1.17
H -2.13 2.69 -2.11
H -1.74 2.22 -6.61
C -1.29 1.63 -5.82
C 0.84 -3.09 3.29
C -1.72 2.18 -4.49
C -1.46 1.85 -2.19
H 0.49 -0.62 0.40
C -0.74 0.94 1.31
H -1.04 1.33 2.27
H 1.51 -3.94 3.37
O -1.16 1.46 -3.48
O -2.46 3.11 -4.32
H 0.27 -0.33 3.43
H 3.32 -0.73 2.77
H -0.06 -3.40 2.76
H -0.27 0.35 -1.38
H 2.58 -1.19 4.31
H 0.55 -2.79 4.30
C 0.16 -0.20 1.34
H -0.20 1.67 -5.89
H 1.77 -2.24 1.55
H -1.59 0.59 -5.90
C -1.22 1.55 0.20
H -1.88 2.40 0.34
C 1.52 -1.93 2.57
H 3.48 -2.39 3.37
C 2.81 -1.54 3.29
C 0.60 -0.75 2.48
SMILES: CC(=O)O/C=C/C=C\C=C\C(C)C

21
C7H8N2O4
O -0.70 0.46 -2.35
C 1.78 0.17 -0.21
N 2.11 -0.66 -1.27
N -1.13 -0.46 -1.67
C -0.47 0.92 0.67
C 1.09 -1.48 -1.69
H 3.00 -0.62 -1.74
H -0.61 -2.07 -0.46
H 0.57 -0.85 1.18
O 1.13 -2.30 -2.57
C -0.13 -1.17 -0.81
O -2.29 -0.83 -1.60
C -0.42 1.43 2.08
H -0.62 1.67 -0.10
H -0.51 2.49 2.23
C 0.40 -0.24 0.29
H 0.25 0.93 2.77
H -2.54 1.22 1.43
H -1.77 -0.33 1.96
C -1.63 0.68 1.60
O 2.50 1.03 0.25
SMILES: O=C1NC(=O)[C@H]([N+](=O)[O-])[C@@H]1C1CC1

36
C14H22
H 0.52 1.65 6.23
H -1.16 -0.50 0.72
C 0.42 -0.04 -1.47
C -0.39 1.09 5.99
H -0.98 0.97 6.90
C -1.09 1.66 4.75
H -1.41 -1.83 -4.54
C -0.27 0.68 3.88
H 2.27 -1.25 -4.70
H 1.30 1.18 1.63
C 0.67 0.64 0.92
H -0.89 -2.17 -2.89
H -0.52 -0.54 -1.27
H 0.90 -0.66 5.30
C 0.10 0.39 -5.00
C -0.07 -0.17 5.16
H 1.48 -2.52 -3.75
C 0.31 -0.69 -3.93
H -1.75 -0.67 -3.26
C -1.01 -1.38 -3.63
C 0.92 -0.05 -2.72
C 1.09 0.61 -0.36
H 1.86 0.47 -2.89
H -0.29 -0.05 -5.91
H 0.67 1.14 3.60
C 1.31 -1.72 -4.47
H -2.15 1.39 4.73
H -1.87 -0.47 2.95
H -0.86 -0.91 5.25
C -0.53 0.02 1.43
H -0.61 1.14 -4.65
C -0.94 0.04 2.72
H 1.03 0.90 -5.23
H -1.00 2.73 4.53
H 2.01 1.12 -0.61
H 0.93 -2.17 -5.39
SMILES: CC(C)(C)/C=C/C=C\C=C/C1CCC1

42
C11H19N5O6S
H 0.78 2.62 -4.53
H -1.66 -0.28 3.82
H 2.84 3.49 0.01
O -1.57 2.52 -4.20
C -0.61 -1.71 2.53
C 2.79 1.47 -0.67
O -0.61 1.15 1.86
H 0.33 -1.15 2.59
H -1.23 -3.78 2.44
H 3.65 1.47 -1.34
H -2.26 -1.79 1.14
O -3.01 0.53 1.66
N 1.14 0.37 -2.22
H 3.12 1.16 0.31
C 2.18 2.88 -0.61
H 0.74 2.49 0.82
O 1.00 -2.35 -1.52
H -2.45 -1.84 3.66
O 1.59 -0.53 -0.21
N -0.98 -2.93 -0.70
C -1.48 -1.35 3.73
C 0.48 1.98 -3.71
S -1.67 0.45 1.18
H -0.04 -3.96 -2.30
O 1.54 1.42 -3.09
C 0.68 -1.48 -0.52
H 2.18 3.31 -1.61
C -0.31 -3.21 2.55
H -1.00 -1.69 4.65
H 0.36 -3.50 1.75
H 0.14 -3.47 3.50
C -1.28 -1.32 1.19
C -0.06 -3.18 -1.56
H -2.21 0.52 -1.01
H -0.75 1.37 -0.66
C 1.80 0.45 -1.14
N 0.81 2.81 -0.14
H 0.36 3.71 -0.19
H -2.43 2.39 -3.80
N -1.64 1.00 -0.34
N -0.72 1.79 -3.34
C -0.52 -1.82 0.01
SMILES: CC(C)[C@H](c1ncoc1O/C(CCN)=N/O/C=N/O)S(N)(=O)=O